Computed positions (Å) and forces (eV/Å, ±0.009), distorted molecules. Atoms in the order of the SMILES, hydrogens last

## C=CCCC(=O)C[C@@H](O)OC

Energy above the relaxed shape: 10.961 eV

25
positions, forces
C 1.547 -2.636 1.267 -18.012 -8.966 -20.442
C 1.629 -2.188 -0.030 -12.195 -8.913 4.011
C 0.238 -2.172 -1.111 8.939 -11.158 1.832
C -0.094 -0.993 -1.581 -7.648 4.175 -1.521
C -1.206 -0.456 -0.728 1.044 5.248 7.960
O -1.429 -0.747 0.562 0.586 -1.298 -5.589
C -1.481 1.154 -0.847 -6.400 -4.916 0.086
C -0.945 1.885 0.284 -3.682 6.354 -1.547
O -1.589 1.693 1.415 -0.570 -5.786 3.251
O 0.315 1.781 0.140 7.630 -2.165 1.745
C 1.089 2.415 1.151 2.346 3.043 -2.065
H 0.395 -3.038 1.400 3.388 0.546 0.592
H 1.993 -2.319 1.847 13.913 8.695 17.924
H 2.205 -1.582 -0.258 10.237 9.664 -4.146
H -0.415 -2.775 -0.480 -0.528 0.252 -0.817
H 0.716 -2.862 -2.151 -1.516 1.390 3.215
H 0.512 -0.200 -1.776 2.129 1.963 -0.440
H -0.773 -1.131 -2.434 0.628 0.070 -1.021
H -1.357 1.365 -1.833 0.990 1.603 -2.526
H -2.654 1.134 -0.679 2.056 0.422 -0.584
H -1.111 3.053 0.282 -0.410 -1.089 -1.365
H -1.631 0.586 1.444 -0.193 3.408 0.276
H 0.861 2.249 2.180 -0.634 -0.584 0.380
H 0.975 3.561 0.925 0.043 -1.715 0.742
H 2.228 2.249 0.987 -2.141 -0.243 0.049

## OCC/C=C/OCO

Energy above the relaxed shape: 0.345 eV

18
positions, forces
O -2.652 -0.010 -0.472 1.598 2.468 0.349
C -2.020 -1.256 -0.559 -1.341 -0.037 -0.409
C -0.928 -1.460 0.434 -0.685 -0.182 1.453
C 0.144 -0.481 0.230 1.905 1.851 0.749
C 0.446 0.531 1.121 -1.669 -2.865 -1.779
O 1.419 1.430 1.017 0.472 1.082 0.378
C 2.335 1.291 -0.015 1.268 0.361 -0.993
O 1.824 1.619 -1.308 0.006 -0.143 0.797
H -1.915 0.683 -0.453 -1.573 -1.353 -0.043
H -1.698 -1.391 -1.573 0.635 -0.289 -0.634
H -2.857 -1.919 -0.419 -0.028 -0.751 0.229
H -0.600 -2.492 0.377 0.355 -0.167 -0.154
H -1.344 -1.350 1.459 0.108 0.020 -0.532
H 0.736 -0.564 -0.684 -0.217 0.037 0.192
H -0.190 0.626 1.985 0.210 0.355 0.346
H 3.184 1.985 0.211 -0.798 -0.619 0.080
H 2.712 0.247 -0.063 -0.369 0.614 -0.128
H 1.618 2.564 -1.320 0.124 -0.379 0.097

## CP(C)C/C=C/OC(F)(F)F

Energy above the relaxed shape: 0.951 eV

21
positions, forces
C 0.110 1.250 1.654 0.091 -0.885 -0.296
P -0.572 2.099 0.187 2.432 -1.711 -1.519
C -2.197 2.428 0.662 -1.889 0.005 4.466
C -0.923 0.491 -0.837 -3.262 1.273 1.658
C 0.234 -0.154 -1.376 1.583 -3.623 1.838
C 0.710 -1.360 -0.882 0.240 4.466 -3.484
O 1.875 -1.868 -1.438 -0.088 -0.166 0.222
C 2.338 -2.963 -0.826 -0.541 -0.573 0.127
F 1.374 -3.975 -0.844 1.786 1.111 -0.108
F 3.463 -3.311 -1.413 -0.546 -0.631 -0.416
F 2.650 -2.759 0.449 -0.450 -0.025 0.374
H 0.304 1.982 2.388 0.517 0.994 0.881
H -0.581 0.552 2.150 0.075 -0.104 -0.482
H 1.067 0.745 1.402 -0.668 0.279 0.136
H -2.758 2.740 -0.162 -1.057 0.633 -1.100
H -2.728 1.577 1.220 0.633 0.808 -1.041
H -2.177 3.241 1.484 -0.094 -0.869 -1.515
H -1.582 -0.126 -0.125 1.220 0.404 -0.911
H -1.664 0.815 -1.606 0.683 -0.124 0.169
H 0.851 0.382 -2.029 0.713 0.563 -1.132
H 0.241 -1.902 -0.175 -1.381 -1.824 2.132

## O[C@@H](COc1ccccc1)[C@@H](O)C(F)F

Energy above the relaxed shape: 0.521 eV

27
positions, forces
O 1.392 1.894 -1.763 -0.227 -0.396 0.154
C 0.079 1.884 -1.176 -0.095 0.779 -1.228
C -0.422 0.482 -0.986 0.614 -0.051 -0.643
O 0.543 -0.137 -0.149 -0.955 -1.005 0.022
C 0.258 -1.460 0.162 2.826 0.427 0.888
C 1.270 -2.069 0.940 -0.291 0.167 0.331
C 1.183 -3.399 1.343 -0.439 1.366 -0.990
C 0.144 -4.166 0.904 -2.548 1.323 -1.679
C -0.859 -3.552 0.083 0.924 -0.413 1.078
C -0.796 -2.204 -0.274 -0.180 -0.776 -0.108
C 0.179 2.699 0.077 -1.873 1.830 1.677
O 0.751 3.993 -0.187 -0.096 -1.245 0.024
C -1.241 3.049 0.740 2.628 0.720 -2.660
F -1.688 1.990 1.339 -1.117 -1.841 1.291
F -2.103 3.364 -0.272 -0.212 0.146 0.279
H 1.898 1.223 -1.281 -0.099 0.152 -0.166
H -0.586 2.414 -1.897 0.524 -0.361 0.481
H -0.456 -0.025 -1.972 0.010 0.204 0.466
H -1.405 0.473 -0.541 -0.330 -0.015 0.216
H 2.102 -1.479 1.307 -0.132 0.125 -0.221
H 1.910 -3.804 1.963 1.268 -0.589 0.995
H -0.037 -5.159 1.195 0.158 -1.134 0.361
H -1.732 -4.114 -0.202 -0.014 -0.199 -0.171
H -1.516 -1.773 -0.917 -0.765 0.186 -0.388
H 0.705 2.157 0.864 0.364 0.020 -0.079
H 1.464 3.780 -0.799 0.114 0.271 -0.088
H -1.158 3.883 1.418 -0.058 0.310 0.155